**Enthalpies of isomers (calculated, isolated molecules, 298.15 K, ±0.9 kJ/mol)**

C10H16OS

isomer: relative enthalpy (kJ/mol)
- C=C[C@H](OC/C=C/C1CC1)SC: 0.0
- C=C[C@H](OC/C=C\C1CC1)SC: 0.4

C7H14O3S

- CO[C@H]1CC[C@H](S(C)(=O)=O)C1: 0.0
- CO[C@H]1CC[C@@H](S(C)(=O)=O)C1: 2.8

C12H15ClN2S

- Nc1cc(Cl)ccc1/C=N/C1CCSCC1: 0.0
- Nc1cc(Cl)ccc1/C=N\C1CCSCC1: 42.7